Calculated conformers (isolated molecules, atoms numbered as in the SMILES, hydrogens last, from a machine-learned potential, ±0.1 kcal/mol):

C=C(CO/C=C/CN)c1ccccc1

conformer: shape | energy above the lowest (kcal/mol)
- 1: C1-C2-C3-O4 102°; C2-C3-O4-C5 178°; C3-O4-C5-C6 0°; C5-C6-C7-N8 -119°; C6-C7-N8-H23 -178° | 0.00
- 2: C1-C2-C3-O4 142°; C2-C3-O4-C5 -70°; C3-O4-C5-C6 -2°; C5-C6-C7-N8 -118°; C6-C7-N8-H23 -179° | 0.00
- 3: C1-C2-C3-O4 -1°; C2-C3-O4-C5 178°; C3-O4-C5-C6 1°; C5-C6-C7-N8 118°; C6-C7-N8-H23 -64° | 0.03
- 4: C1-C2-C3-O4 0°; C2-C3-O4-C5 179°; C3-O4-C5-C6 0°; C5-C6-C7-N8 113°; C6-C7-N8-H23 64° | 0.20
- 5: C1-C2-C3-O4 -102°; C2-C3-O4-C5 -178°; C3-O4-C5-C6 -1°; C5-C6-C7-N8 113°; C6-C7-N8-H23 -53° | 0.22

C=C(CO/C=C\CN)c1ccccc1

- 1: C1-C2-C3-O4 135°; C2-C3-O4-C5 -61°; C3-O4-C5-C6 146°; C5-C6-C7-N8 -113°; C6-C7-N8-H23 -56° | 0.00
- 2: C1-C2-C3-O4 132°; C2-C3-O4-C5 -65°; C3-O4-C5-C6 144°; C5-C6-C7-N8 97°; C6-C7-N8-H23 -58° | 1.53
- 3: C1-C2-C3-O4 6°; C2-C3-O4-C5 79°; C3-O4-C5-C6 -167°; C5-C6-C7-N8 132°; C6-C7-N8-H23 179° | 2.07
- 4: C1-C2-C3-O4 -5°; C2-C3-O4-C5 -80°; C3-O4-C5-C6 164°; C5-C6-C7-N8 -121°; C6-C7-N8-H23 -61° | 2.25

C=C[C@@H](OC/C=C/CO)[Si](C)(C)C

- 1: C1-C2-C3-O4 -15°; C2-C3-O4-C5 -80°; C3-O4-C5-C6 -77°; O4-C5-C6-C7 121°; C6-C7-C8-O9 120° | 0.00
- 2: C1-C2-C3-O4 -15°; C2-C3-O4-C5 -79°; C3-O4-C5-C6 -75°; O4-C5-C6-C7 120°; C6-C7-C8-O9 -120° | 0.03
- 3: C1-C2-C3-O4 -16°; C2-C3-O4-C5 -79°; C3-O4-C5-C6 174°; O4-C5-C6-C7 -2°; C6-C7-C8-O9 6° | 0.37
- 4: C1-C2-C3-O4 -16°; C2-C3-O4-C5 -78°; C3-O4-C5-C6 177°; O4-C5-C6-C7 -126°; C6-C7-C8-O9 118° | 0.52
- 5: C1-C2-C3-O4 138°; C2-C3-O4-C5 -69°; C3-O4-C5-C6 174°; O4-C5-C6-C7 122°; C6-C7-C8-O9 6° | 1.15

C=C[C@@H](OC/C=C\CO)[Si](C)(C)C

- 1: C1-C2-C3-O4 135°; C2-C3-O4-C5 -58°; C3-O4-C5-C6 -62°; O4-C5-C6-C7 -71°; C6-C7-C8-O9 72°; hydrogen bond O9-H···O4 1.97 Å | 0.00
- 2: C1-C2-C3-O4 136°; C2-C3-O4-C5 -67°; C3-O4-C5-C6 176°; O4-C5-C6-C7 -20°; C6-C7-C8-O9 76°; hydrogen bond O9-H···O4 2.00 Å | 0.36
- 3: C1-C2-C3-O4 -17°; C2-C3-O4-C5 -75°; C3-O4-C5-C6 -73°; O4-C5-C6-C7 108°; C6-C7-C8-O9 120° | 0.89
- 4: C1-C2-C3-O4 -17°; C2-C3-O4-C5 -79°; C3-O4-C5-C6 171°; O4-C5-C6-C7 104°; C6-C7-C8-O9 118° | 1.86

CS(=O)(=O)C(=O)C(=O)[C@@H]1CO1

- 1: C1-S2-C5-O6 34°; S2-C5-C7-O8 -74°; C5-C7-C9-C10 48° | 0.00
- 2: C1-S2-C5-O6 -17°; S2-C5-C7-O8 77°; C5-C7-C9-C10 67° | 0.08
- 3: C1-S2-C5-O6 2°; S2-C5-C7-O8 -6°; C5-C7-C9-C10 -137° | 1.10
- 4: C1-S2-C5-O6 -10°; S2-C5-C7-O8 -155°; C5-C7-C9-C10 -127° | 1.34
- 5: C1-S2-C5-O6 156°; S2-C5-C7-O8 -66°; C5-C7-C9-C10 32° | 2.50

C[C@@H]1N(C(N)=O)c2nsnc2[C@@]1(OC(F)(F)F)N(C)C

- 1: C2-N3-C4-N5 176°; N3-C4-N5-H25 -172°; C11-C12-O13-C14 -18°; C12-O13-C14-F15 -164°; C11-C12-N18-C19 172°; hydrogen bond N5-H···N8 2.07 Å | 0.00
- 2: C2-N3-C4-N5 -174°; N3-C4-N5-H25 176°; C11-C12-O13-C14 173°; C12-O13-C14-F15 35°; C11-C12-N18-C19 -55°; hydrogen bond N5-H···N8 2.12 Å | 1.07
- 3: C2-N3-C4-N5 176°; N3-C4-N5-H25 -172°; C11-C12-O13-C14 79°; C12-O13-C14-F15 -43°; C11-C12-N18-C19 171°; hydrogen bond N5-H···N8 2.07 Å | 2.12
- 4: C2-N3-C4-N5 177°; N3-C4-N5-H25 -173°; C11-C12-O13-C14 44°; C12-O13-C14-F15 43°; C11-C12-N18-C19 174°; hydrogen bond N5-H···N8 2.08 Å | 2.95
- 5: C2-N3-C4-N5 176°; N3-C4-N5-H25 -173°; C11-C12-O13-C14 -16°; C12-O13-C14-F15 -166°; C11-C12-N18-C19 48°; hydrogen bond N5-H···N8 2.08 Å | 4.00